Computed conformers (isolated molecules, atoms numbered as in the SMILES, hydrogens last, ±0.4 kJ/mol)

NCCC(=O)NCc1ccccc1:

conformer	shape	energy above the lowest (kJ/mol)
1	H14-N1-C2-C3 -174°; N1-C2-C3-C4 72°; C2-C3-C4-O5 137°; C3-C4-N6-C7 174°; C4-N6-C7-C8 -91°; hydrogen bond N6-H···N1 2.03 Å	0.0
2	H14-N1-C2-C3 -65°; N1-C2-C3-C4 -68°; C2-C3-C4-O5 -152°; C3-C4-N6-C7 175°; C4-N6-C7-C8 -89°; hydrogen bond N6-H···N1 2.03 Å	0.5
3	H14-N1-C2-C3 -161°; N1-C2-C3-C4 -62°; C2-C3-C4-O5 -90°; C3-C4-N6-C7 -163°; C4-N6-C7-C8 82°	2.4
4	H14-N1-C2-C3 -66°; N1-C2-C3-C4 -70°; C2-C3-C4-O5 -144°; C3-C4-N6-C7 180°; C4-N6-C7-C8 -154°; hydrogen bond N6-H···N1 2.04 Å	5.0
5	H14-N1-C2-C3 -75°; N1-C2-C3-C4 62°; C2-C3-C4-O5 18°; C3-C4-N6-C7 180°; C4-N6-C7-C8 162°	7.4

Nc1cccc(NC(=O)CF)c1:

conformer	shape	energy above the lowest (kJ/mol)
1	H13-N1-C2-C3 27°; C5-C6-N7-C8 -178°; C6-N7-C8-O9 0°; N7-C8-C10-F11 -1°	0.0
2	H13-N1-C2-C3 156°; C5-C6-N7-C8 0°; C6-N7-C8-O9 -1°; N7-C8-C10-F11 0°	3.3
3	H13-N1-C2-C3 -27°; C5-C6-N7-C8 177°; C6-N7-C8-O9 -1°; N7-C8-C10-F11 174°	23.5
4	H13-N1-C2-C3 156°; C5-C6-N7-C8 -1°; C6-N7-C8-O9 -1°; N7-C8-C10-F11 174°	27.5
5	H13-N1-C2-C3 -26°; C5-C6-N7-C8 131°; C6-N7-C8-O9 -175°; N7-C8-C10-F11 86°	31.6